Interaction energies, computed (gas phase, molecules kept rigid in the shapes that they have in contact, zero with the same shapes far apart, from a machine-learned potential, ±0.1 kcal/mol)

O=COCCF and O (water), O···H

distance (Å),interaction energy (kcal/mol)
1.59,-1.2
1.79,-4.9
1.99,-5.6
2.19,-5.2
2.39,-4.5
2.69,-3.3
2.99,-2.4
3.49,-1.4
3.99,-0.9
4.99,-0.4
5.99,-0.2
7.99,-0.1

CC(=S)S and CBr (bromomethane), S···Br

distance (Å),interaction energy (kcal/mol)
3.66,-2.9
3.86,-3.9
4.06,-4.2
4.26,-4.0
4.46,-3.7
4.76,-3.0
5.06,-2.4
5.56,-1.6
6.06,-1.0
7.06,-0.5
8.06,-0.3
10.06,-0.1

C=C=CCl and C#N (hydrogen cyanide), Cl···C

distance (Å),interaction energy (kcal/mol)
3.18,-2.4
3.38,-3.7
3.58,-4.0
3.78,-3.8
3.98,-3.5
4.28,-2.8
4.58,-2.3
5.08,-1.5
5.58,-1.0
6.58,-0.4
7.58,-0.2
9.58,0.0

OC1=CCC1 and N#Cc1ccccc1 (benzonitrile), H···N

distance (Å),interaction energy (kcal/mol)
1.56,-2.9
1.76,-6.5
1.96,-7.3
2.16,-6.9
2.36,-6.0
2.66,-4.7
2.96,-3.6
3.46,-2.3
3.96,-1.6
4.96,-0.8
5.96,-0.5
7.96,-0.2

C#CCO[SiH3] and C#C (acetylene), C···C

distance (Å),interaction energy (kcal/mol)
3.09,-1.0
3.29,-2.1
3.49,-2.3
3.69,-2.2
3.89,-1.9
4.19,-1.4
4.49,-1.0
4.99,-0.6
5.49,-0.4
6.49,-0.1
7.49,-0.1
9.49,0.0

[SiH3]/C=C/S and CC(C)=O (acetone), S···O

distance (Å),interaction energy (kcal/mol)
3.08,-3.3
3.28,-5.2
3.48,-5.6
3.68,-5.3
3.88,-4.8
4.18,-3.8
4.48,-3.0
4.98,-1.9
5.48,-1.3
6.48,-0.6
7.48,-0.3
9.48,-0.1